# Conformers (computed, isolated molecules, atoms numbered as in the SMILES, hydrogens last, machine-learned potential, ±0.1 kcal/mol)

## C1C[C@@H]2O[C@@H]3COCN[C@@H]3C[C@H]2NCO1

conformer: shape; energy above the lowest (kcal/mol)
1: differs in other angles; 0.00
2: differs in other angles; 1.59
3: differs in other angles; 4.56
4: differs in other angles; 6.70
5: differs in other angles; 7.78

## C1C[C@@H]2O[C@@H]3COCN[C@H]3C[C@@H]2NCO1

conformer: shape | energy above the lowest (kcal/mol)
1: C2 on C3 equatorial; C6 on C5 equatorial; N9 on C10 equatorial; N13 on C12 axial; O4 on C5 equatorial; C11 on C10 equatorial | 0.00
2: differs in other angles | 0.61
3: differs in other angles | 4.98
4: differs in other angles | 6.21

## C1C[C@@H]2O[C@H]3COCN[C@H]3C[C@H]2NCO1

conformer: shape; energy above the lowest (kcal/mol)
1: differs in other angles; 0.00
2: differs in other angles; 2.02
3: differs in other angles; 4.46
4: differs in other angles; 5.40

## CC(=O)N[C@@H](NCc1noc(/C=N\O)n1)c1ccncn1

conformer: shape | energy above the lowest (kcal/mol)
1: C1-C2-N4-C5 175°; C2-N4-C5-N6 65°; N4-C5-N6-C7 45°; C5-N6-C7-C8 74°; N6-C7-C8-N9 -108° | 0.00
2: C1-C2-N4-C5 170°; C2-N4-C5-N6 95°; N4-C5-N6-C7 -63°; C5-N6-C7-C8 -168°; N6-C7-C8-N9 -111°; hydrogen bond O14-H···N15 1.81 Å | 0.66
3: C1-C2-N4-C5 173°; C2-N4-C5-N6 148°; N4-C5-N6-C7 -56°; C5-N6-C7-C8 -73°; N6-C7-C8-N9 115°; hydrogen bond O14-H···N15 1.81 Å | 2.72
4: C1-C2-N4-C5 -175°; C2-N4-C5-N6 148°; N4-C5-N6-C7 -115°; C5-N6-C7-C8 -61°; N6-C7-C8-N9 170°; hydrogen bond N6-H···N21 2.10 Å | 2.96
5: C1-C2-N4-C5 -171°; C2-N4-C5-N6 156°; N4-C5-N6-C7 -158°; C5-N6-C7-C8 173°; N6-C7-C8-N9 115°; hydrogen bond O14-H···N15 1.82 Å | 3.59

## COC(=O)[C@@H]1C[C@@H](Sc2nnsn2)CO[C@@H]2C[C@@H](C)[C@H]21

1: C1-O2-C3-O4 1°; O2-C3-C5-C6 -168°; C6-C7-S8-C9 -165°; C7-S8-C9-N10 9° | 0.00
2: C1-O2-C3-O4 0°; O2-C3-C5-C6 38°; C6-C7-S8-C9 -161°; C7-S8-C9-N10 -179° | 0.07
3: C1-O2-C3-O4 0°; O2-C3-C5-C6 158°; C6-C7-S8-C9 -73°; C7-S8-C9-N10 166° | 0.55
4: C1-O2-C3-O4 -1°; O2-C3-C5-C6 -79°; C6-C7-S8-C9 -71°; C7-S8-C9-N10 -9° | 0.56
5: C1-O2-C3-O4 1°; O2-C3-C5-C6 -163°; C6-C7-S8-C9 62°; C7-S8-C9-N10 0° | 0.77

## COC(=O)[C@@H]1C[C@@H](Sc2nnsn2)CO[C@H]2C[C@H](C)[C@H]21

1: C1-O2-C3-O4 -1°; O2-C3-C5-C6 -74°; C6-C7-S8-C9 -77°; C7-S8-C9-N10 177° | 0.00
2: C1-O2-C3-O4 1°; O2-C3-C5-C6 -137°; C6-C7-S8-C9 -156°; C7-S8-C9-N10 -178° | 2.44
3: C1-O2-C3-O4 -1°; O2-C3-C5-C6 -72°; C6-C7-S8-C9 -154°; C7-S8-C9-N10 -178° | 2.47
4: C1-O2-C3-O4 1°; O2-C3-C5-C6 49°; C6-C7-S8-C9 -160°; C7-S8-C9-N10 6° | 2.60
5: C1-O2-C3-O4 -1°; O2-C3-C5-C6 -64°; C6-C7-S8-C9 -80°; C7-S8-C9-N10 -3° | 3.08